# Enthalpies of isomers of C10H15N7O4S (computed, isolated molecules, 298.15 K, ±0.3 kcal/mol)

isomer: ΔH relative to the lowest isomer listed (kcal/mol)
- NC(=O)[C@@H]1C[C@@H](NC(=O)n2nc3c(c2NO)NCO3)NCS1: 0.0
- NC(=O)[C@@H]1C[C@H](NC(=O)n2nc3c(c2NO)NCO3)NCS1: 0.0